Computed reaction enthalpies from bond strengths (gas phase, 298.15 K, bond dissociation enthalpies in kJ/mol, from a machine-learned potential, ±2 kJ/mol):

C#CCNCCc1ccccc1 + C → C#CCNCC + Cc1ccccc1
Broken: C-C in C#CCNCCc1ccccc1 302.1, C-H in C 438.0
Formed: C-C in C#CCNCC 350.1, C-H in Cc1ccccc1 374.7
ΔH = 740.1 - 724.8 = 15.3 kJ/mol

C#CCNC(=O)OCCC + CCl → C + C#CCNC(=O)OC(Cl)CC
Broken: H-C in C#CCNC(=O)OCCC 410.9, C-Cl in CCl 349.7
Formed: H-C in C 438.0, C-Cl in C#CCNC(=O)OC(Cl)CC 353.5
ΔH = 760.6 - 791.5 = -30.9 kJ/mol